Calculated positions (Å), relaxed molecules. Atoms in the order of the SMILES, hydrogens last

atom x y z
C1 -0.115 -2.981 -0.954
C2 -0.191 -2.484 0.280
O3 0.044 -1.216 0.696
C4 0.449 -0.274 -0.288
C5 0.968 0.945 0.421
C6 0.976 1.128 1.739
C7 1.495 2.364 2.402
C8 -0.694 0.117 -1.205
C9 -0.470 0.328 -2.501
C10 -2.028 0.308 -0.555
H11 0.133 -2.393 -1.822
H12 -0.329 -4.030 -1.089
H13 -0.467 -3.100 1.124
H14 1.255 -0.710 -0.889
H15 1.339 1.720 -0.242
H16 0.595 0.340 2.376
H17 2.325 2.128 3.068
H18 1.840 3.090 1.668
H19 0.722 2.833 3.011
H20 0.507 0.159 -2.938
H21 -1.254 0.676 -3.159
H22 -2.400 -0.642 -0.171
H23 -1.948 0.989 0.293
H24 -2.749 0.705 -1.264

Bonds of each atom but hydrogen, with their lengths:
C1: C2 1.332, H11 1.077, H12 1.079
C2: C1 1.332, O3 1.355, H13 1.081
O3: C2 1.355, C4 1.421
C4: O3 1.421, C5 1.503, C8 1.517, H14 1.096
C5: C4 1.503, C6 1.331, H15 1.085
C6: C5 1.331, C7 1.496, H16 1.083
C7: C6 1.496, H17 1.090, H18 1.089, H19 1.090
C8: C4 1.517, C9 1.332, C10 1.496
C9: C8 1.332, H20 1.084, H21 1.081
C10: C8 1.496, H22 1.090, H23 1.091, H24 1.086

Double bonds: C1=C2, C5=C6, C8=C9

C4 [C@H]: H14, C5, C8 anticlockwise seen from O3
C5=C6 E: C4 and C7 on opposite sides

SMILES: C=CO[C@H](/C=C/C)C(=C)C


atom x y z
C1 -0.764 3.348 -0.390
O2 -0.415 1.959 -0.341
C3 0.791 1.720 0.164
O4 1.552 2.567 0.563
C5 1.147 0.270 0.207
N6 0.383 -0.623 -0.262
C7 0.825 -1.998 -0.167
C8 -0.292 -2.936 0.267
N9 -1.535 -2.416 0.194
O10 -0.042 -4.070 0.625
H11 -0.056 3.892 -1.008
H12 -1.757 3.380 -0.822
H13 -0.763 3.771 0.611
H14 2.115 0.067 0.671
H15 1.670 -2.145 0.509
H16 1.124 -2.327 -1.164
H17 -2.314 -2.996 0.447
H18 -1.665 -1.466 -0.105

Bonds of each atom but hydrogen, with their lengths:
C1: O2 1.433, H11 1.086, H12 1.083, H13 1.087
O2: C1 1.433, C3 1.329
C3: O2 1.329, O4 1.207, C5 1.494
O4: C3 1.207
C5: C3 1.494, N6 1.265, H14 1.092
N6: C5 1.265, C7 1.447
C7: N6 1.447, C8 1.522, H15 1.092, H16 1.092
C8: C7 1.522, N9 1.349, O10 1.215
N9: C8 1.349, H17 1.004, H18 1.004
O10: C8 1.215

Double bonds: C3=O4, C5=N6, C8=O10

C5=N6 E: C3 and C7 on opposite sides

SMILES: COC(=O)/C=N/CC(N)=O